Calculated reaction thermochemistry (isolated molecules, 298.15 K, machine-learned potential, ±0.7 kcal/mol):

reaction,heat of reaction (kcal/mol),Gibbs energy of reaction (kcal/mol),log10 K
C=CN1CCC(CN)CC1=O + Cl -> NCC1CCN(CCCl)C(=O)C1,-11.5,-0.9,0.6
C=CN1CCC(Cc2ccccc2)CC1=O + O -> CC(O)N1CCC(Cc2ccccc2)CC1=O,-13.0,-1.4,1.1
C=CN1CCC(Cl)CC1=O -> C=CN1CCC=CC1=O + Cl,13.4,2.5,-1.8
C=CN1CCC(N(C)C)CC1=O + Cl -> CC(Cl)N1CCC(N(C)C)CC1=O,-14.7,-3.8,2.8
C=CN1CCC(SC)CC1=O + Br -> CSC1CCN(C(C)Br)C(=O)C1,-16.6,-5.8,4.2
C=CN1CCC(c2ccccc2)CC1=O + O[N+](=O)[O-] -> C=CN1CCC(c2ccc([N+](=O)[O-])cc2)CC1=O + O,-30.2,-29.1,21.3
C=CN1CCCCC1=O + O -> O=C1CCCCN1CCO,-7.3,3.9,-2.9
CC(=O)C1CCN(Br)C(=O)C1 + C -> CC1CCN(Br)C(=O)C1 + CC=O,7.5,5.8,-4.2
CC(=O)C1CCN(C#N)C(=O)C1 + C -> CC1CCN(C#N)C(=O)C1 + CC=O,7.0,5.3,-3.9
CC(=O)C1CCN(C(=O)O)C(=O)C1 + C#N -> CC(O)(C#N)C1CCN(C(=O)O)C(=O)C1,-10.4,1.3,-1.0
CC(=O)C1CCN(C(N)=O)C(=O)C1 + [H][H] -> CC(O)C1CCN(C(N)=O)C(=O)C1,-14.6,-5.2,3.8
CC(=O)C1CCN(Cc2ccccc2)C(=O)C1 + ClCl -> CC(=O)C1(Cl)CCN(Cc2ccccc2)C(=O)C1 + Cl,-30.4,-29.1,21.3